**Bond lengths and angles, computed (isolated molecules, atoms numbered as in the SMILES, hydrogens last)**

CC(=O)C/C=N\OC(=O)CC(C)(C)C

bond,length (Å)
C1-C2,1.504
C2=O3,1.210
C2-C4,1.517
C4-C5,1.491
C5=N6,1.275
N6-O7,1.415
O7-C8,1.379
C8=O9,1.197
C8-C10,1.504
C10-C11,1.533
C11-C12,1.528
C11-C13,1.528
C11-C14,1.529

angle,value (degrees)
C1-C2-O3,122.3
C1-C2-C4,115.8
O3-C2-C4,121.9
C2-C4-C5,112.9
C4-C5-N6,126.0
C5-N6-O7,109.3
N6-O7-C8,114.4
O7-C8-O9,115.7
O7-C8-C10,117.1
O9-C8-C10,127.2
C8-C10-C11,116.1
C10-C11-C12,111.2
C10-C11-C13,111.2
C10-C11-C14,106.5

CC(=O)c1ccnc(COc2ncccn2)n1

bond,length (Å)
C1-C2,1.499
C2=O3,1.212
C2-C4,1.508
C4:C5,1.387
C5:C6,1.387
C6:N7,1.333
N7:C8,1.335
C8-C9,1.507
C9-O10,1.415
O10-C11,1.339
C11:N12,1.333
N12:C13,1.328
C13:C14,1.391
C14:C15,1.383
C15:N16,1.335
C8:N17,1.328
N17:C4,1.335
N16:C11,1.328

angle,value (degrees)
C1-C2-O3,123.5
C1-C2-C4,117.1
O3-C2-C4,119.4
C2-C4-C5,120.7
C2-C4-N17,117.0
C5-C4-N17,122.3
C4-C5-C6,116.2
C5-C6-N7,122.5
C6-N7-C8,116.1
N7-C8-C9,115.1
N7-C8-N17,126.5
C9-C8-N17,118.4
C8-C9-O10,112.7
C9-O10-C11,116.8

FC(F)(F)c1ccc(C#CCc2ccco2)cc1

bond,length (Å)
F1-C2,1.341
C2-F3,1.338
C2-F4,1.336
C2-C5,1.499
C5:C6,1.390
C6:C7,1.388
C7:C8,1.398
C8-C9,1.430
C9#C10,1.208
C10-C11,1.460
C11-C12,1.492
C12:C13,1.354
C13:C14,1.435
C14:C15,1.353
C15:O16,1.363
C8:C17,1.400
C17:C18,1.386
C18:C5,1.392
O16:C12,1.361

angle,value (degrees)
F1-C2-F3,106.7
F1-C2-F4,106.9
F1-C2-C5,111.6
F3-C2-F4,107.4
F3-C2-C5,111.7
F4-C2-C5,112.2
C2-C5-C6,120.4
C2-C5-C18,119.1
C6-C5-C18,120.5
C5-C6-C7,119.7
C6-C7-C8,120.4
C7-C8-C9,120.5
C7-C8-C17,119.3
C9-C8-C17,120.2

CC(=O)N(CO)c1cc([C@H](C)CCO)cc(S)c1C

bond,length (Å)
C1-C2,1.504
C2=O3,1.223
C2-N4,1.372
N4-C5,1.457
C5-O6,1.402
N4-C7,1.427
C7:C8,1.395
C8:C9,1.390
C9-C10,1.511
C10-C11,1.526
C10-C12,1.535
C12-C13,1.523
C13-O14,1.420
C9:C15,1.395
C15:C16,1.392
C16-S17,1.768
C16:C18,1.406
C18-C19,1.498
C18:C7,1.398

angle,value (degrees)
C1-C2-O3,122.4
C1-C2-N4,117.5
O3-C2-N4,120.1
C2-N4-C5,115.5
C2-N4-C7,122.5
C5-N4-C7,118.6
N4-C5-O6,113.0
N4-C7-C8,117.9
N4-C7-C18,120.5
C8-C7-C18,121.6
C7-C8-C9,121.0
C8-C9-C10,120.5
C8-C9-C15,118.0
C10-C9-C15,121.4

COC(=O)c1ccc([S@](C)=O)cc1

bond,length (Å)
C1-O2,1.432
O2-C3,1.340
C3=O4,1.206
C3-C5,1.488
C5:C6,1.396
C6:C7,1.386
C7:C8,1.393
C8-S9,1.792
S9-C10,1.801
S9=O11,1.480
C8:C12,1.387
C12:C13,1.391
C13:C5,1.393

angle,value (degrees)
C1-O2-C3,114.3
O2-C3-O4,123.4
O2-C3-C5,112.4
O4-C3-C5,124.1
C3-C5-C6,117.6
C3-C5-C13,122.0
C6-C5-C13,120.3
C5-C6-C7,119.9
C6-C7-C8,119.2
C7-C8-S9,120.4
C7-C8-C12,121.5
S9-C8-C12,118.1
C8-S9-C10,95.7
C8-S9-O11,107.1

CSc1nc([C@H](/C=N/O)c2ccccc2P(C)C)cs1

bond,length (Å)
C1-S2,1.799
S2-C3,1.743
C3:N4,1.300
N4:C5,1.381
C5-C6,1.504
C6-C7,1.502
C7=N8,1.271
N8-O9,1.404
C6-C10,1.517
C10:C11,1.394
C11:C12,1.390
C12:C13,1.388
C13:C14,1.391
C14:C15,1.399
C15-P16,1.837
P16-C17,1.841
P16-C18,1.833
C5:C19,1.359
C19:S20,1.718
S20:C3,1.733
C15:C10,1.409

angle,value (degrees)
C1-S2-C3,98.8
S2-C3-N4,125.1
S2-C3-S20,119.9
N4-C3-S20,115.0
C3-N4-C5,110.5
N4-C5-C6,117.7
N4-C5-C19,115.4
C6-C5-C19,126.8
C5-C6-C7,112.4
C5-C6-C10,112.2
C7-C6-C10,110.9
C6-C7-N8,120.7
C7-N8-O9,110.4
C6-C10-C11,118.9